Acidities of Cc1ccc(CO)o1, calculated (isolated molecules, 298.15 K, ±0.5 kcal/mol)

ion formed	atom	deprotonation enthalpy (kcal/mol)
Cc1ccc(C[O-])o1	O	371.7